# Computed bonds broken and formed (isolated molecules, 298.15 K, bond dissociation enthalpies in kJ/mol, ±1.9 kJ/mol)

OC1CN(Cl)CCO1 + [H][H] (hydrogen) -> OC1CNCCO1 + Cl (hydrogen chloride): ΔH -153 kJ/mol
  broken: N-Cl in OC1CN(Cl)CCO1 246, H-H in [H][H] (hydrogen) 435
  formed: N-H in OC1CNCCO1 403, Cl-H in Cl (hydrogen chloride) 431